Bonds broken and formed, calculated (isolated molecules, 298.15 K, bond dissociation enthalpies in kcal/mol, machine-learned potential, ±0.5 kcal/mol)

NC(=O)c1ccnc(Br)n1 + N -> NC(N)=O + Brc1ncccn1; broken C-C in NC(=O)c1ccnc(Br)n1 99.1, N-H in N 107.2; formed C-N in NC(N)=O 96.9, C-H in Brc1ncccn1 107.5; ΔH 206.3 - 204.4 = 1.9 kcal/mol

NC(=O)c1ccnc([N+](=O)[O-])n1 + Cl -> NC(=O)c1cc(Cl)nc([N+](=O)[O-])n1 + [H][H]; broken C-H in NC(=O)c1ccnc([N+](=O)[O-])n1 109.2, Cl-H in Cl 103.0; formed C-Cl in NC(=O)c1cc(Cl)nc([N+](=O)[O-])n1 92.8, H-H in [H][H] 104.1; ΔH 212.2 - 196.9 = 15.3 kcal/mol

NC(=O)c1nccc(C=O)n1 + S -> O=Cc1ccnc(S)n1 + NC=O; broken C-C in NC(=O)c1nccc(C=O)n1 96.7, S-H in S 90.9; formed C-S in O=Cc1ccnc(S)n1 87.6, C-H in NC=O 93.8; ΔH 187.6 - 181.4 = 6.2 kcal/mol

NC(=O)c1nccc([N+](=O)[O-])n1 + C -> Cc1cnc(C(N)=O)nc1[N+](=O)[O-] + [H][H]; broken C-H in NC(=O)c1nccc([N+](=O)[O-])n1 117.4, C-H in C 104.7; formed C-C in Cc1cnc(C(N)=O)nc1[N+](=O)[O-] 108.1, H-H in [H][H] 104.1; ΔH 222.1 - 212.2 = 9.9 kcal/mol

NCc1ccnc(C=O)n1 + F -> O=CF + NCc1ccncn1; broken C-C in NCc1ccnc(C=O)n1 91.4, F-H in F 136.3; formed C-F in O=CF 120.5, C-H in NCc1ccncn1 108.5; ΔH 227.7 - 229.0 = -1.3 kcal/mol